# Calculated electron affinities of radicals (isolated molecules, 298.15 K, ±0.5 kcal/mol)

| radical | anion | electron affinity (kcal/mol) |
| --- | --- | --- |
| CSC1=CC=C(O)[N]1 | CSc1ccc(O)[n-]1 | 40.4 |